Conformers (computed, isolated molecules, atoms numbered as in the SMILES, hydrogens last, machine-learned potential, ±0.004 eV):

**C[S@](=O)/C=C/C(=O)CC(F)(F)F**

conformer: shape, ΔE (eV)
1: C1-S2-C4-C5 118°; C4-C5-C6-O7 -5°; C5-C6-C8-C9 -75°; C6-C8-C9-F10 -57°, 0.000
2: C1-S2-C4-C5 121°; C4-C5-C6-O7 2°; C5-C6-C8-C9 75°; C6-C8-C9-F10 57°, 0.006
3: C1-S2-C4-C5 120°; C4-C5-C6-O7 0°; C5-C6-C8-C9 -179°; C6-C8-C9-F10 61°, 0.008
4: C1-S2-C4-C5 117°; C4-C5-C6-O7 179°; C5-C6-C8-C9 86°; C6-C8-C9-F10 174°, 0.032

19
C[S@](=O)/C=C/C(=O)CC(F)(F)F conformer 1, 0.000 eV
C 0.3176 -3.2981 1.0679
S -1.1486 -2.6338 0.2611
O -0.8943 -2.6435 -1.1938
C -0.9102 -0.9753 0.8324
C -0.7166 0.0017 -0.0536
C -0.5762 1.4081 0.4035
O -0.7185 1.7312 1.5625
C -0.2598 2.4551 -0.6518
C 1.1755 2.3949 -1.1120
F 2.0256 2.5333 -0.0920
F 1.4336 3.3696 -1.9875
F 1.4612 1.2331 -1.7124
H 0.2283 -3.1643 2.1445
H 1.1899 -2.7810 0.6749
H 0.3537 -4.3560 0.8220
H -0.9932 -0.7899 1.8969
H -0.6493 -0.2397 -1.1073
H -0.4311 3.4389 -0.2244
H -0.8875 2.3158 -1.5312

19
C[S@](=O)/C=C/C(=O)CC(F)(F)F conformer 2, 0.006 eV
C 3.4958 0.6517 -1.0719
S 2.5885 0.9071 0.4625
O 2.6757 -0.3462 1.2393
C 0.9917 0.9504 -0.2997
C 0.0689 0.0590 0.0619
C -1.2908 0.1041 -0.5355
O -1.6022 0.9134 -1.3815
C -2.2926 -0.9357 -0.0610
C -2.8197 -0.6418 1.3217
F -3.3834 0.5662 1.3866
F -3.7443 -1.5382 1.6764
F -1.8520 -0.6797 2.2456
H 3.3166 1.4909 -1.7416
H 4.5480 0.6014 -0.8050
H 3.1656 -0.2858 -1.5132
H 0.7864 1.7503 -1.0014
H 0.3178 -0.7030 0.7899
H -3.1364 -0.9409 -0.7447
H -1.8336 -1.9232 -0.0283

19
C[S@](=O)/C=C/C(=O)CC(F)(F)F conformer 3, 0.008 eV
C 1.4881 -1.9942 2.8598
S 0.6333 -2.6340 1.4105
O 1.6450 -2.8386 0.3532
C -0.2196 -1.1275 1.0420
C -0.0213 -0.5346 -0.1347
C -0.7699 0.7017 -0.4895
O -1.5737 1.2105 0.2573
C -0.4413 1.2666 -1.8570
C -1.1850 2.5275 -2.2105
F -0.9234 3.5209 -1.3623
F -0.8153 2.9428 -3.4325
F -2.5037 2.3426 -2.2406
H 2.1283 -1.1727 2.5473
H 0.7547 -1.6688 3.5952
H 2.0803 -2.8141 3.2572
H -0.9384 -0.7596 1.7646
H 0.6947 -0.9573 -0.8301
H -0.6609 0.5157 -2.6167
H 0.6281 1.4730 -1.9132

19
C[S@](=O)/C=C/C(=O)CC(F)(F)F conformer 4, 0.032 eV
C 0.8109 1.8798 2.3492
S 1.8731 0.4756 1.9711
O 3.0493 0.9954 1.2475
C 0.7727 -0.2297 0.7674
C 1.1770 -0.3376 -0.4993
C 0.3816 -0.9333 -1.5927
O 0.8217 -0.9651 -2.7216
C -0.9944 -1.5251 -1.3099
C -2.0983 -0.4972 -1.3535
F -3.2918 -1.0854 -1.2267
F -2.1023 0.1857 -2.4955
F -1.9949 0.3964 -0.3562
H 1.3319 2.4665 3.1013
H 0.6692 2.4579 1.4390
H -0.1386 1.5217 2.7430
H -0.1776 -0.5808 1.1479
H 2.1530 0.0430 -0.7779
H -1.2006 -2.2505 -2.0923
H -1.0420 -2.0171 -0.3408

**CC(C)CC(=O)c1ccccc1CC(=O)c1nccc(N(C)O)n1**

1: C1-C2-C4-C5 -168°; C2-C4-C5-O6 12°; C4-C5-C7-C8 -13°; C11-C12-C13-C14 -109°; C12-C13-C14-O15 28°, 0.000
2: C1-C2-C4-C5 -69°; C2-C4-C5-O6 -19°; C4-C5-C7-C8 22°; C11-C12-C13-C14 -123°; C12-C13-C14-O15 24°; hydrogen bond O23-H···N24 1.88 Å, 0.038
3: C1-C2-C4-C5 60°; C2-C4-C5-O6 3°; C4-C5-C7-C8 -48°; C11-C12-C13-C14 121°; C12-C13-C14-O15 -7°; hydrogen bond O23-H···N24 1.89 Å, 0.104
4: C1-C2-C4-C5 -72°; C2-C4-C5-O6 -98°; C4-C5-C7-C8 43°; C11-C12-C13-C14 -92°; C12-C13-C14-O15 -87°; hydrogen bond O23-H···N24 1.88 Å, 0.107
5: C1-C2-C4-C5 72°; C2-C4-C5-O6 -40°; C4-C5-C7-C8 -48°; C11-C12-C13-C14 57°; C12-C13-C14-O15 -108°; hydrogen bond O23-H···N24 1.88 Å, 0.128

**O=C(CCO)/N=C/C1CCC1**

1: O1-C2-C3-C4 0°; C2-C3-C4-O5 -62°; C3-C4-O5-H16 68°; O1-C2-N6-C7 55°; N6-C7-C8-C9 111°; hydrogen bond O5-H···O1 2.18 Å, 0.000
2: O1-C2-C3-C4 -11°; C2-C3-C4-O5 64°; C3-C4-O5-H16 -63°; O1-C2-N6-C7 50°; N6-C7-C8-C9 -105°; hydrogen bond O5-H···O1 2.13 Å, 0.009
3: O1-C2-C3-C4 -119°; C2-C3-C4-O5 -73°; C3-C4-O5-H16 51°; O1-C2-N6-C7 -44°; N6-C7-C8-C9 -111°; hydrogen bond O5-H···N6 2.04 Å, 0.027
4: O1-C2-C3-C4 -124°; C2-C3-C4-O5 -73°; C3-C4-O5-H16 53°; O1-C2-N6-C7 -43°; N6-C7-C8-C9 -129°; hydrogen bond O5-H···N6 2.04 Å, 0.036

**FC(F)(F)c1ccc(/N=C/C=C/[SiH3])cc1**

1: F1-C2-C5-C6 172°; C7-C8-N9-C10 -137°; N9-C10-C11-C12 -180°, 0.000
2: F1-C2-C5-C6 -110°; C7-C8-N9-C10 -46°; N9-C10-C11-C12 -4°, 0.107

**FC(F)(F)c1ccc(/N=C\C=C/[SiH3])cc1**

1: F1-C2-C5-C6 -70°; C7-C8-N9-C10 -102°; N9-C10-C11-C12 -179°, 0.000
2: F1-C2-C5-C6 -90°; C7-C8-N9-C10 72°; N9-C10-C11-C12 -177°, 0.008
3: F1-C2-C5-C6 -142°; C7-C8-N9-C10 82°; N9-C10-C11-C12 -179°, 0.010

**FC(F)(F)c1ccc(/N=C\C=C\[SiH3])cc1**

1: F1-C2-C5-C6 -157°; C7-C8-N9-C10 -79°; N9-C10-C11-C12 180°, 0.000
2: F1-C2-C5-C6 30°; C7-C8-N9-C10 93°; N9-C10-C11-C12 180°, 0.001
3: F1-C2-C5-C6 -88°; C7-C8-N9-C10 -92°; N9-C10-C11-C12 180°, 0.001
4: F1-C2-C5-C6 -35°; C7-C8-N9-C10 -72°; N9-C10-C11-C12 -29°, 0.157
5: F1-C2-C5-C6 -153°; C7-C8-N9-C10 -70°; N9-C10-C11-C12 -31°, 0.157